Conformers, computed (gas phase, atoms numbered as in the SMILES, hydrogens last, from a machine-learned potential, ±0.004 eV)

OCc1ccc([SiH3])[nH]1:

| conformer | shape | relative energy (eV) |
| --- | --- | --- |
| 1 | H9-O1-C2-C3 57°; O1-C2-C3-C4 -127° | 0.000 |
| 2 | H9-O1-C2-C3 171°; O1-C2-C3-C4 150° | 0.031 |
| 3 | H9-O1-C2-C3 -38°; O1-C2-C3-C4 -60° | 0.089 |

17
OCc1ccc([SiH3])[nH]1 conformer 1, 0.000 eV
O -0.47 -0.55 2.99
C 0.39 0.42 2.41
C 0.53 0.24 0.94
C 1.65 0.13 0.14
C 1.20 -0.02 -1.20
C -0.18 -0.01 -1.20
Si -1.41 -0.20 -2.57
N -0.56 0.17 0.12
H -0.12 -1.42 2.77
H -0.08 1.38 2.64
H 1.38 0.41 2.86
H 2.67 0.16 0.49
H 1.82 -0.14 -2.07
H -1.23 0.85 -3.60
H -1.30 -1.51 -3.22
H -2.75 -0.07 -1.97
H -1.51 0.17 0.45

17
OCc1ccc([SiH3])[nH]1 conformer 2, 0.031 eV
O 0.91 -2.04 1.86
C 1.55 -0.78 1.70
C 0.69 0.06 0.82
C 0.50 1.42 0.76
C -0.38 1.67 -0.32
C -0.71 0.45 -0.90
Si -1.85 0.13 -2.31
N -0.03 -0.51 -0.19
H 1.51 -2.64 2.30
H 1.68 -0.28 2.66
H 2.54 -0.92 1.25
H 0.94 2.15 1.43
H -0.74 2.63 -0.65
H -2.32 1.44 -2.80
H -1.17 -0.59 -3.41
H -3.01 -0.69 -1.91
H -0.11 -1.50 -0.29

17
OCc1ccc([SiH3])[nH]1 conformer 3, 0.089 eV
O -1.74 1.39 2.49
C -0.57 1.66 1.74
C -0.09 0.49 0.95
C 0.32 -0.76 1.35
C 0.64 -1.50 0.19
C 0.43 -0.68 -0.92
Si 0.65 -0.99 -2.72
N -0.02 0.52 -0.41
H -2.30 0.82 1.96
H -0.74 2.51 1.05
H 0.18 1.98 2.46
H 0.37 -1.11 2.37
H 0.99 -2.51 0.15
H 2.04 -1.37 -3.05
H -0.25 -2.05 -3.21
H 0.32 0.28 -3.42
H -0.25 1.32 -0.98

Oc1ccc(OC(F)(F)F)[nH]1:

| conformer | shape | relative energy (eV) |
| --- | --- | --- |
| 1 | H12-O1-C2-C3 0°; C4-C5-O6-C7 -85°; C5-O6-C7-F8 -177° | 0.000 |
| 2 | H12-O1-C2-C3 2°; C4-C5-O6-C7 -1°; C5-O6-C7-F8 -61° | 0.067 |

15
Oc1ccc(OC(F)(F)F)[nH]1 conformer 1, 0.000 eV
O 1.09 -0.04 -2.85
C 0.45 0.32 -1.70
C 0.07 1.51 -1.17
C -0.58 1.22 0.08
C -0.54 -0.13 0.22
O -1.05 -0.96 1.19
C -0.27 -1.13 2.28
F -0.87 -2.00 3.07
F -0.08 -0.00 2.96
F 0.93 -1.61 1.96
N 0.09 -0.69 -0.87
H 1.29 0.76 -3.34
H 0.22 2.49 -1.61
H -1.01 1.92 0.77
H 0.26 -1.67 -1.01

15
Oc1ccc(OC(F)(F)F)[nH]1 conformer 2, 0.067 eV
O -3.14 0.20 0.75
C -1.91 0.00 0.22
C -1.46 -0.57 -0.94
C -0.02 -0.47 -0.92
C 0.29 0.15 0.24
O 1.47 0.54 0.85
C 2.62 0.26 0.21
F 2.79 -1.04 0.03
F 3.60 0.72 0.97
F 2.69 0.85 -0.98
N -0.84 0.45 0.94
H -3.79 -0.18 0.16
H -2.06 -1.00 -1.71
H 0.66 -0.82 -1.67
H -0.89 0.89 1.84

Sc1ccc(-c2ccc(Cl)cc2)[nH]1:

| conformer | shape | relative energy (eV) |
| --- | --- | --- |
| 1 | H14-S1-C2-C3 96°; C4-C5-C6-C7 25° | 0.000 |
| 2 | H14-S1-C2-C3 -93°; C4-C5-C6-C7 -153° | 0.001 |